## Conformers, calculated (gas phase, atoms numbered as in the SMILES, hydrogens last, machine-learned potential, ±0.4 kJ/mol)

### NCCC(=O)C(=O)CF

conformer: shape | relative energy (kJ/mol)
- 1: H10-N1-C2-C3 -66°; N1-C2-C3-C4 -50°; C2-C3-C4-O5 -88°; C3-C4-C6-O7 23°; C4-C6-C8-F9 180° | 0.0
- 2: H10-N1-C2-C3 -173°; N1-C2-C3-C4 41°; C2-C3-C4-O5 -129°; C3-C4-C6-O7 26°; C4-C6-C8-F9 180° | 0.9
- 3: H10-N1-C2-C3 165°; N1-C2-C3-C4 65°; C2-C3-C4-O5 3°; C3-C4-C6-O7 -4°; C4-C6-C8-F9 -180° | 2.1
- 4: H10-N1-C2-C3 59°; N1-C2-C3-C4 -180°; C2-C3-C4-O5 1°; C3-C4-C6-O7 0°; C4-C6-C8-F9 180° | 9.5
- 5: H10-N1-C2-C3 59°; N1-C2-C3-C4 -180°; C2-C3-C4-O5 97°; C3-C4-C6-O7 -2°; C4-C6-C8-F9 -179° | 9.8

17
NCCC(=O)C(=O)CF conformer 1, 0.0 kJ/mol
N -1.6805 -0.4795 -0.0772
C -1.1356 -0.6055 -1.4291
C 0.3838 -0.7401 -1.3405
C 0.8861 0.3714 -0.4628
O 1.1739 1.4773 -0.8656
C 0.9924 0.0806 1.0356
O 1.0984 -1.0453 1.4529
C 0.9819 1.3071 1.9145
F 1.0756 0.9505 3.2322
H -1.5399 -1.3359 0.4448
H -2.6759 -0.3089 -0.1069
H -1.3720 0.3115 -1.9684
H -1.5435 -1.4442 -1.9999
H 0.6539 -1.6987 -0.8994
H 0.8337 -0.6469 -2.3262
H 1.8161 1.9555 1.6486
H 0.0517 1.8513 1.7476

17
NCCC(=O)C(=O)CF conformer 2, 0.9 kJ/mol
N 1.2759 -0.7886 1.0312
C 1.4953 0.6249 0.7189
C 1.1266 0.8569 -0.7432
C -0.1293 0.1017 -1.0871
O -0.2381 -0.6403 -2.0381
C -1.3431 0.3132 -0.1834
O -1.4826 1.3308 0.4480
C -2.3408 -0.8188 -0.1912
F -3.3853 -0.5400 0.6473
H 1.3998 -0.9632 2.0188
H 1.9436 -1.3712 0.5419
H 2.5187 0.9673 0.8935
H 0.8351 1.2102 1.3541
H 0.9700 1.9205 -0.9280
H 1.9049 0.4984 -1.4156
H -2.7116 -0.9718 -1.2041
H -1.8392 -1.7300 0.1372

17
NCCC(=O)C(=O)CF conformer 3, 2.1 kJ/mol
N 2.5471 -0.5571 -0.0068
C 2.0055 0.7860 0.1825
C 0.6440 0.8972 -0.4763
C -0.3828 0.0135 0.1646
O -0.1883 -0.6798 1.1415
C -1.7817 0.0041 -0.4621
O -2.0584 0.7262 -1.3853
C -2.7576 -0.9602 0.1728
F -3.9657 -0.8930 -0.4636
H 3.5328 -0.5718 0.2129
H 2.0933 -1.1975 0.6308
H 2.6771 1.4942 -0.2999
H 1.9220 1.0777 1.2343
H 0.2586 1.9198 -0.4460
H 0.7022 0.6294 -1.5330
H -2.3641 -1.9750 0.1065
H -2.8841 -0.7136 1.2271

17
NCCC(=O)C(=O)CF conformer 4, 9.5 kJ/mol
N -1.5854 2.7312 -0.8866
C -0.6337 1.6440 -1.0709
C -0.5633 0.6583 0.0882
C 0.4297 -0.4440 -0.1282
O 1.1285 -0.5609 -1.1120
C 0.5600 -1.4896 0.9859
O -0.1035 -1.4212 1.9887
C 1.5689 -2.5831 0.7187
F 1.6097 -3.4514 1.7738
H -1.3587 3.2677 -0.0598
H -2.5197 2.3685 -0.7516
H 0.3516 2.0750 -1.2425
H -0.8935 1.1119 -1.9848
H -0.3028 1.1611 1.0240
H -1.5365 0.1977 0.2798
H 1.2936 -3.1213 -0.1886
H 2.5551 -2.1440 0.5659

### NCCC(=O)C(=O)Cc1ccc(F)cc1

- 1: H16-N1-C2-C3 -169°; N1-C2-C3-C4 -66°; C2-C3-C4-O5 -4°; C3-C4-C6-O7 14°; C4-C6-C8-C9 76° | 0.0
- 2: H16-N1-C2-C3 -71°; N1-C2-C3-C4 65°; C2-C3-C4-O5 -115°; C3-C4-C6-O7 30°; C4-C6-C8-C9 69° | 1.0
- 3: H16-N1-C2-C3 57°; N1-C2-C3-C4 66°; C2-C3-C4-O5 4°; C3-C4-C6-O7 16°; C4-C6-C8-C9 75° | 2.5
- 4: H16-N1-C2-C3 -58°; N1-C2-C3-C4 -66°; C2-C3-C4-O5 -6°; C3-C4-C6-O7 -22°; C4-C6-C8-C9 -76° | 2.7
- 5: H16-N1-C2-C3 -66°; N1-C2-C3-C4 -41°; C2-C3-C4-O5 125°; C3-C4-C6-O7 -20°; C4-C6-C8-C9 94° | 3.0

### Nc1ccc(CC(=O)C(=O)CC(F)(F)F)cc1

- 1: H18-N1-C2-C3 157°; C4-C5-C6-C7 -80°; C5-C6-C7-O8 107°; C6-C7-C9-O10 -31°; C7-C9-C11-C12 -86° | 0.0
- 2: H18-N1-C2-C3 157°; C4-C5-C6-C7 79°; C5-C6-C7-O8 -102°; C6-C7-C9-O10 20°; C7-C9-C11-C12 -176° | 0.9
- 3: H18-N1-C2-C3 157°; C4-C5-C6-C7 101°; C5-C6-C7-O8 97°; C6-C7-C9-O10 -7°; C7-C9-C11-C12 99° | 4.1
- 4: H18-N1-C2-C3 157°; C4-C5-C6-C7 99°; C5-C6-C7-O8 95°; C6-C7-C9-O10 -3°; C7-C9-C11-C12 97° | 4.2

### Nc1ccc(CC(=O)C(=O)CCCO)cc1

- 1: H17-N1-C2-C3 156°; C4-C5-C6-C7 74°; C5-C6-C7-O8 -112°; C6-C7-C9-O10 37°; C7-C9-C11-C12 148° | 0.0
- 2: H17-N1-C2-C3 27°; C4-C5-C6-C7 79°; C5-C6-C7-O8 -105°; C6-C7-C9-O10 23°; C7-C9-C11-C12 -90°; hydrogen bond O14-H···O10 2.20 Å | 6.1
- 3: H17-N1-C2-C3 -157°; C4-C5-C6-C7 74°; C5-C6-C7-O8 -111°; C6-C7-C9-O10 31°; C7-C9-C11-C12 170° | 7.5
- 4: H17-N1-C2-C3 27°; C4-C5-C6-C7 81°; C5-C6-C7-O8 -105°; C6-C7-C9-O10 24°; C7-C9-C11-C12 -177° | 8.0
- 5: H17-N1-C2-C3 155°; C4-C5-C6-C7 104°; C5-C6-C7-O8 -16°; C6-C7-C9-O10 23°; C7-C9-C11-C12 57° | 8.9

### Nc1ccc(CC(=O)C(=O)CO)cc1

- 1: H15-N1-C2-C3 26°; C4-C5-C6-C7 -78°; C5-C6-C7-O8 101°; C6-C7-C9-O10 -18°; C7-C9-C11-O12 178°; hydrogen bond O12-H···O10 2.07 Å | 0.0
- 2: H15-N1-C2-C3 26°; C4-C5-C6-C7 98°; C5-C6-C7-O8 101°; C6-C7-C9-O10 -16°; C7-C9-C11-O12 179°; hydrogen bond O12-H···O10 2.07 Å | 0.2
- 3: H15-N1-C2-C3 157°; C4-C5-C6-C7 80°; C5-C6-C7-O8 -102°; C6-C7-C9-O10 20°; C7-C9-C11-O12 -179°; hydrogen bond O12-H···O10 2.07 Å | 0.2
- 4: H15-N1-C2-C3 157°; C4-C5-C6-C7 -70°; C5-C6-C7-O8 3°; C6-C7-C9-O10 5°; C7-C9-C11-O12 -180°; hydrogen bond O12-H···O10 2.07 Å | 6.6

### O=C(CB(O)O)C(=O)C[N+](=O)[O-]

- 1: O1-C2-C3-B4 -101°; C2-C3-B4-O5 126°; C3-B4-O5-H15 178°; C3-B4-O6-H16 0°; O1-C2-C7-O8 148°; hydrogen bond O6-H···O8 1.92 Å | 0.0
- 2: O1-C2-C3-B4 103°; C2-C3-B4-O5 3°; C3-B4-O5-H15 -1°; C3-B4-O6-H16 180°; O1-C2-C7-O8 162°; hydrogen bond O5-H···O12 1.97 Å | 1.2
- 3: O1-C2-C3-B4 114°; C2-C3-B4-O5 69°; C3-B4-O5-H15 -2°; C3-B4-O6-H16 -180°; O1-C2-C7-O8 169°; hydrogen bond O5-H···O8 2.08 Å | 4.8

18
O=C(CB(O)O)C(=O)C[N+](=O)[O-] conformer 1, 0.0 kJ/mol
O 1.0213 1.2244 0.8929
C 0.5211 0.3927 0.1685
C 0.9985 0.0244 -1.1917
B 0.1655 0.6811 -2.3868
O 0.8713 1.3811 -3.3101
O -1.1755 0.5473 -2.5248
C -0.7456 -0.2875 0.7028
O -1.6323 -0.6730 -0.0240
C -0.8754 -0.3394 2.2098
N 0.3140 -1.0393 2.7742
O 0.5543 -0.8857 3.9529
O 0.9390 -1.7511 1.9965
H 2.0411 0.3203 -1.2729
H 0.9188 -1.0611 -1.2996
H 0.3052 1.7152 -4.0099
H -1.5668 0.0192 -1.8189
H -1.7484 -0.9207 2.4908
H -0.9062 0.6522 2.6502

18
O=C(CB(O)O)C(=O)C[N+](=O)[O-] conformer 2, 1.2 kJ/mol
O -1.0416 -1.1468 1.1885
C -0.0033 -0.6181 0.8521
C 1.1996 -1.3049 0.3288
B 1.3987 -1.1869 -1.2501
O 0.6176 -0.4809 -2.1023
O 2.4621 -1.8686 -1.7486
C 0.0621 0.9104 0.9833
O 1.1043 1.5139 0.9951
C -1.2720 1.6044 1.1906
N -2.2009 1.2735 0.0722
O -3.3888 1.3881 0.2695
O -1.6877 0.9518 -0.9973
H 2.0932 -0.8650 0.7760
H 1.1531 -2.3592 0.5959
H -0.1379 -0.0191 -1.7286
H 2.5341 -1.7664 -2.7003
H -1.1304 2.6810 1.1679
H -1.7620 1.2929 2.1074

18
O=C(CB(O)O)C(=O)C[N+](=O)[O-] conformer 3, 4.8 kJ/mol
O -1.8789 0.5006 -0.5267
C -0.8257 -0.0847 -0.6414
C 0.0845 -0.0187 -1.8186
B 1.4917 0.6670 -1.5040
O 2.4322 0.0960 -0.7103
O 1.7451 1.8615 -2.0918
C -0.4108 -0.9997 0.5205
O 0.5144 -1.7721 0.4346
C -1.2711 -0.9093 1.7645
N -1.1380 0.4648 2.3325
O -1.9802 0.8291 3.1262
O -0.1577 1.1043 1.9741
H 0.2936 -1.0439 -2.1364
H -0.4297 0.5159 -2.6122
H 2.1484 -0.7430 -0.3373
H 2.6115 2.2001 -1.8537
H -0.9050 -1.5982 2.5197
H -2.3243 -1.0696 1.5602